Relaxed molecules: calculated positions (Å); atoms in the order of the SMILES, hydrogens last

atom,x (Å),y (Å),z (Å)
N1,4.402,-0.822,1.091
C2,3.366,0.073,0.905
C3,3.235,1.413,1.104
C4,1.866,1.708,0.813
C5,1.268,0.539,0.457
C6,-0.072,0.181,0.039
C7,-0.408,-1.144,-0.252
C8,-1.695,-1.472,-0.656
C9,-2.661,-0.482,-0.774
C10,-4.063,-0.840,-1.156
F11,-4.665,0.143,-1.836
F12,-4.112,-1.939,-1.918
F13,-4.827,-1.085,-0.079
C14,-2.340,0.843,-0.486
C15,-1.057,1.170,-0.084
O16,2.198,-0.478,0.516
H17,5.306,-0.380,1.090
H18,4.371,-1.594,0.444
H19,4.006,2.094,1.415
H20,1.392,2.672,0.863
H21,0.342,-1.915,-0.162
H22,-1.944,-2.499,-0.882
H23,-3.091,1.613,-0.582
H24,-0.814,2.200,0.132

SMILES: Nc1ccc(-c2ccc(C(F)(F)F)cc2)o1

---

atom,x (Å),y (Å),z (Å)
C1,2.837,0.153,-2.262
C2,2.272,-0.106,-0.873
C3,0.750,-0.030,-0.800
O4,0.282,-0.981,-1.736
O5,0.283,1.256,-1.151
C6,0.282,-0.339,0.622
C7,-1.170,-0.046,1.052
C8,-1.408,-0.828,2.346
C9,-1.371,1.441,1.348
C10,-2.204,-0.496,0.020
H11,2.605,1.161,-2.612
H12,3.923,0.067,-2.249
H13,2.445,-0.561,-2.982
H14,2.671,0.620,-0.163
H15,2.571,-1.098,-0.532
H16,-0.677,-0.985,-1.692
H17,0.602,1.436,-2.040
H18,0.484,-1.403,0.764
H19,0.938,0.199,1.312
H20,-1.331,-1.903,2.174
H21,-2.402,-0.617,2.744
H22,-0.675,-0.554,3.105
H23,-1.225,2.045,0.458
H24,-2.379,1.612,1.730
H25,-0.664,1.776,2.109
H26,-3.209,-0.372,0.424
H27,-2.146,0.107,-0.888
H28,-2.085,-1.553,-0.231

SMILES: CCC(O)(O)CC(C)(C)C